Conformers, calculated (isolated molecules, atoms numbered as in the SMILES, hydrogens last, from a machine-learned potential, ±0.1 kcal/mol)

CC[C@@H]1C[C@@H](Br)CC[C@H]1N:

conformer,shape,ΔE (kcal/mol)
1,C1-C2-C3-C4 -63°; C8-C9-N10-H25 59°; C2 on C3 equatorial; Br6 on C5 axial; N10 on C9 equatorial,0.00
2,C1-C2-C3-C4 -146°; C8-C9-N10-H25 -56°; C2 on C3 equatorial; Br6 on C5 axial; N10 on C9 equatorial,1.21
3,C1-C2-C3-C4 -170°; C8-C9-N10-H25 -178°; C2 on C3 axial; Br6 on C5 equatorial; N10 on C9 axial,1.25
4,C1-C2-C3-C4 54°; C8-C9-N10-H25 -57°; C2 on C3 axial; Br6 on C5 equatorial; N10 on C9 axial,4.49
5,C1-C2-C3-C4 -58°; C8-C9-N10-H25 -48°,5.60

CC[C@@H]1C[C@H](Br)CC[C@@H]1N:

conformer,shape,ΔE (kcal/mol)
1,C1-C2-C3-C4 -179°; C8-C9-N10-H25 57°; C2 on C3 equatorial; Br6 on C5 equatorial; N10 on C9 axial,0.00
2,C1-C2-C3-C4 -68°; C8-C9-N10-H25 55°; C2 on C3 equatorial; Br6 on C5 equatorial; N10 on C9 axial,0.16
3,C1-C2-C3-C4 -67°; C8-C9-N10-H25 173°; C2 on C3 equatorial; Br6 on C5 equatorial; N10 on C9 axial,0.92
4,C1-C2-C3-C4 39°; C8-C9-N10-H25 53°; C2 on C3 equatorial; Br6 on C5 equatorial; N10 on C9 axial,2.68
5,C1-C2-C3-C4 -55°; C8-C9-N10-H25 63°; C2 on C3 axial; Br6 on C5 axial; N10 on C9 equatorial,3.31

CC[C@@H]1C[C@H](Br)CC[C@H]1N:

conformer,shape,ΔE (kcal/mol)
1,C1-C2-C3-C4 -58°; C8-C9-N10-H25 -50°; C2 on C3 equatorial; Br6 on C5 equatorial; N10 on C9 equatorial,0.00
2,C1-C2-C3-C4 67°; C8-C9-N10-H25 -173°; C2 on C3 equatorial; Br6 on C5 equatorial; N10 on C9 equatorial,0.21
3,C1-C2-C3-C4 -142°; C8-C9-N10-H25 -53°; C2 on C3 equatorial; Br6 on C5 equatorial; N10 on C9 equatorial,1.60
4,C1-C2-C3-C4 -71°; C8-C9-N10-H25 -68°,5.29
5,C1-C2-C3-C4 -180°; C8-C9-N10-H25 -66°,5.54

N#Cc1noc(Cl)c1Oc1nnnn1[C@@H](CCO)OCCO:

conformer,shape,ΔE (kcal/mol)
1,C6-C8-O9-C10 74°; C8-O9-C10-N11 -16°; N13-N14-C15-C16 -52°; N14-C15-C16-C17 -177°; C15-C16-C17-O18 56°; hydrogen bond O18-H···O22 1.98 Å,0.00
2,C6-C8-O9-C10 72°; C8-O9-C10-N11 -29°; N13-N14-C15-C16 114°; N14-C15-C16-C17 -51°; C15-C16-C17-O18 73°,0.97
3,C6-C8-O9-C10 126°; C8-O9-C10-N11 -10°; N13-N14-C15-C16 124°; N14-C15-C16-C17 -49°; C15-C16-C17-O18 82°,1.75
4,C6-C8-O9-C10 -137°; C8-O9-C10-N11 29°; N13-N14-C15-C16 107°; N14-C15-C16-C17 -63°; C15-C16-C17-O18 -64°,2.63
5,C6-C8-O9-C10 114°; C8-O9-C10-N11 -8°; N13-N14-C15-C16 132°; N14-C15-C16-C17 -169°; C15-C16-C17-O18 -75°; hydrogen bond O18-H···O22 2.14 Å,3.33